**Computed isomers of C14H23NO3 (gas phase, 298.15 K, machine-learned potential, ±1.2 kJ/mol)**

isomer: enthalpy above the lowest of these (kJ/mol)
C[C@@]1(O)CC[C@@H]2[C@@H](CC[C@H]2[N+](=O)[O-])[C@@H]2CCC[C@@H]21: 0.0
C[C@@]1(O)CC[C@@H]2[C@@H](CC[C@@H]2[N+](=O)[O-])[C@H]2CCC[C@@H]21: 2.8
C[C@@]1(O)CC[C@@H]2[C@H](CC[C@@H]2[N+](=O)[O-])[C@H]2CCC[C@H]21: 3.3
C[C@@]1(O)CC[C@@H]2[C@H](CC[C@@H]2[N+](=O)[O-])[C@@H]2CCC[C@@H]21: 16.4